Computed enthalpies of homolysis (isolated molecules, 298.15 K, some bonds left out, machine-learned potential, ±2 kJ/mol)

**O=C(O)C1CCC(c2ccccc2)CC1**

bond: radicals formed | enthalpy of homolysis (kJ/mol)
C-H: O=C(O)C1CC[C](c2ccccc2)CC1 + [H] (hydrogen atom) | 372
C-H: O=C(O)[C]1CCC(c2ccccc2)CC1 + [H] (hydrogen atom) | 380
C-C: O=[C]O + [CH]1CCC(c2ccccc2)CC1 | 385
C-H: O=C(O)C1C[CH]C(c2ccccc2)CC1 + [H] (hydrogen atom) | 414
C-H: O=C(O)C1[CH]CC(c2ccccc2)CC1 + [H] (hydrogen atom) | 417
C-C: O=C(O)C1CC[CH]CC1 + [c]1ccccc1 (phenyl radical) | 427
O-H: [O]C(=O)C1CCC(c2ccccc2)CC1 + [H] (hydrogen atom) | 456
C-O: O=[C]C1CCC(c2ccccc2)CC1 + [OH] (hydroxyl radical) | 457
C-H: O=C(O)C1CCC(c2[c]cccc2)CC1 + [H] (hydrogen atom) | 468
C-H: O=C(O)C1CCC(c2c[c]ccc2)CC1 + [H] (hydrogen atom) | 470
C-H: O=C(O)C1CCC(c2cc[c]cc2)CC1 + [H] (hydrogen atom) | 473

**CC(=O)C1CCCC(Cc2ccccc2)O1**

C-C: CC(=O)C1CCC[CH]O1 + [CH2]c1ccccc1 (benzyl radical) | 324
C-C: C[C]=O (acetyl radical) + [CH]1CCCC(Cc2ccccc2)O1 | 338
C-C: [CH3] (methyl radical) + O=[C]C1CCCC(Cc2ccccc2)O1 | 360
C-H: CC(=O)C1CCCC([CH]c2ccccc2)O1 + [H] (hydrogen atom) | 382
C-H: CC(=O)C1CCC[C](Cc2ccccc2)O1 + [H] (hydrogen atom) | 400
C-H: [CH2]C(=O)C1CCCC(Cc2ccccc2)O1 + [H] (hydrogen atom) | 401
C-H: CC(=O)C1C[CH]CC(Cc2ccccc2)O1 + [H] (hydrogen atom) | 414
C-H: CC(=O)C1[CH]CCC(Cc2ccccc2)O1 + [H] (hydrogen atom) | 420
C-H: CC(=O)C1CC[CH]C(Cc2ccccc2)O1 + [H] (hydrogen atom) | 421
C-C: [CH2]C1CCCC(C(C)=O)O1 + [c]1ccccc1 (phenyl radical) | 438
C-H: CC(=O)C1CCCC(Cc2c[c]ccc2)O1 + [H] (hydrogen atom) | 471
C-H: CC(=O)C1CCCC(Cc2[c]cccc2)O1 + [H] (hydrogen atom) | 472
C-H: CC(=O)C1CCCC(Cc2cc[c]cc2)O1 + [H] (hydrogen atom) | 472

**OB(O)Cc1ccsn1**

C-H: OB(O)[CH]c1ccsn1 + [H] (hydrogen atom) | 362
C-B: O[B]O + [CH2]c1ccsn1 | 411
C-C: [CH2]B(O)O + [c]1ccsn1 | 433
O-H: [O]B(O)Cc1ccsn1 + [H] (hydrogen atom) | 484
C-H: OB(O)Cc1[c]csn1 + [H] (hydrogen atom) | 489
C-H: OB(O)Cc1c[c]sn1 + [H] (hydrogen atom) | 491
B-O: [OH] (hydroxyl radical) + O[B]Cc1ccsn1 | 630

**C=Cc1cccc(CCC(N)=O)c1**

C-C: [CH2]c1cccc(C=C)c1 + [CH2]C(N)=O | 315
C-H: C=Cc1cccc([CH]CC(N)=O)c1 + [H] (hydrogen atom) | 370
C-C: [CH2]Cc1cccc(C=C)c1 + N[C]=O | 372
C-H: C=Cc1cccc(C[CH]C(N)=O)c1 + [H] (hydrogen atom) | 396
C-N: C=Cc1cccc(CC[C]=O)c1 + [NH2] (amino radical) | 416
C-H: C=[C]c1cccc(CCC(N)=O)c1 + [H] (hydrogen atom) | 434
C-C: C=Cc1c[c]ccc1 + [CH2]CC(N)=O | 435
C-H: [CH]=Cc1cccc(CCC(N)=O)c1 + [H] (hydrogen atom) | 468
N-H: C=Cc1cccc(CCC([NH])=O)c1 + [H] (hydrogen atom) | 470
C-H: C=Cc1c[c]cc(CCC(N)=O)c1 + [H] (hydrogen atom) | 471
C-H: C=Cc1[c]ccc(CCC(N)=O)c1 + [H] (hydrogen atom) | 471
C-H: C=Cc1cc[c]c(CCC(N)=O)c1 + [H] (hydrogen atom) | 471
C-H: C=Cc1[c]c(CCC(N)=O)ccc1 + [H] (hydrogen atom) | 472
C-C: [CH]=C (vinyl radical) + NC(=O)CCc1c[c]ccc1 | 486

**COC(=O)C(N)(C#N)CC1CO1**

C-C: COC(=O)[C](N)C#N + [CH2]C1CO1 | 264
C-C: CO[C]=O + N#C[C](N)CC1CO1 | 300
C-N: COC(=O)[C](C#N)CC1CO1 + [NH2] (amino radical) | 310
C-C: COC(=O)[C](N)CC1CO1 + [C]#N | 394
C-C: [CH2]C(N)(C#N)C(=O)OC + [CH]1CO1 | 413
C-H: [CH2]OC(=O)C(N)(C#N)CC1CO1 + [H] (hydrogen atom) | 419
C-H: COC(=O)C(N)(C#N)[CH]C1CO1 + [H] (hydrogen atom) | 421
C-O: C[O] (methoxy radical) + N#CC(N)([C]=O)CC1CO1 | 423
N-H: COC(=O)C([NH])(C#N)CC1CO1 + [H] (hydrogen atom) | 430
C-H: COC(=O)C(N)(C#N)C[C]1CO1 + [H] (hydrogen atom) | 435
C-H: COC(=O)C(N)(C#N)CC1[CH]O1 + [H] (hydrogen atom) | 436

**COc1cccc(NS(=O)(=O)C2(N)CCCC(Cl)C2)c1**

N-S: COc1cccc([NH])c1 + NC1([S](=O)=O)CCCC(Cl)C1 | 239
C-O: [CH3] (methyl radical) + NC1(S(=O)(=O)Nc2cccc([O])c2)CCCC(Cl)C1 | 279
C-S: COc1cccc(N[S](=O)=O)c1 + N[C]1CCCC(Cl)C1 | 290
C-Cl: COc1cccc(NS(=O)(=O)C2(N)C[CH]CCC2)c1 + [Cl] (chlorine atom) | 360
C-N: COc1cccc(NS(=O)(=O)[C]2CCCC(Cl)C2)c1 + [NH2] (amino radical) | 363
N-H: COc1cccc([N]S(=O)(=O)C2(N)CCCC(Cl)C2)c1 + [H] (hydrogen atom) | 369
C-H: COc1cccc(NS(=O)(=O)C2(N)CCC[C](Cl)C2)c1 + [H] (hydrogen atom) | 407
C-H: [CH2]Oc1cccc(NS(=O)(=O)C2(N)CCCC(Cl)C2)c1 + [H] (hydrogen atom) | 412
C-H: COc1cccc(NS(=O)(=O)C2(N)C[CH]CC(Cl)C2)c1 + [H] (hydrogen atom) | 418
C-H: COc1cccc(NS(=O)(=O)C2(N)[CH]C(Cl)CCC2)c1 + [H] (hydrogen atom) | 419
C-H: COc1cccc(NS(=O)(=O)C2(N)[CH]CCC(Cl)C2)c1 + [H] (hydrogen atom) | 420
C-H: COc1cccc(NS(=O)(=O)C2(N)CC[CH]C(Cl)C2)c1 + [H] (hydrogen atom) | 421
C-O: C[O] (methoxy radical) + NC1(S(=O)(=O)Nc2c[c]ccc2)CCCC(Cl)C1 | 431
C-N: COc1c[c]ccc1 + [NH]S(=O)(=O)C1(N)CCCC(Cl)C1 | 435
N-H: COc1cccc(NS(=O)(=O)C2([NH])CCCC(Cl)C2)c1 + [H] (hydrogen atom) | 439
C-H: COc1c[c]cc(NS(=O)(=O)C2(N)CCCC(Cl)C2)c1 + [H] (hydrogen atom) | 472
C-H: COc1[c]c(NS(=O)(=O)C2(N)CCCC(Cl)C2)ccc1 + [H] (hydrogen atom) | 476
C-H: COc1cc[c]c(NS(=O)(=O)C2(N)CCCC(Cl)C2)c1 + [H] (hydrogen atom) | 478
C-H: COc1[c]ccc(NS(=O)(=O)C2(N)CCCC(Cl)C2)c1 + [H] (hydrogen atom) | 483

**CC(=O)CC(O)CS(C)(=O)=O**

C-S: CC(=O)CC(O)C[S](=O)=O + [CH3] (methyl radical) | 302
C-S: [CH2]C(O)CC(C)=O + C[S](=O)=O | 310
C-C: [CH2]C(C)=O + CS(=O)(=O)C[CH]O | 336
C-C: [CH3] (methyl radical) + CS(=O)(=O)CC(O)C[C]=O | 361
C-C: C[C]=O (acetyl radical) + [CH2]C(O)CS(C)(=O)=O | 362
C-H: CC(=O)C[C](O)CS(C)(=O)=O + [H] (hydrogen atom) | 377
C-C: CC(=O)C[CH]O + [CH2]S(C)(=O)=O | 379
C-H: CC(=O)[CH]C(O)CS(C)(=O)=O + [H] (hydrogen atom) | 392
C-O: CC(=O)C[CH]CS(C)(=O)=O + [OH] (hydroxyl radical) | 394
C-H: [CH2]C(=O)CC(O)CS(C)(=O)=O + [H] (hydrogen atom) | 403
C-H: CC(=O)CC(O)[CH]S(C)(=O)=O + [H] (hydrogen atom) | 429
C-H: [CH2]S(=O)(=O)CC(O)CC(C)=O + [H] (hydrogen atom) | 436
O-H: CC(=O)CC([O])CS(C)(=O)=O + [H] (hydrogen atom) | 453

**CC(C)OC(=O)CN(C)C**

C-N: [CH2]C(=O)OC(C)C + C[N]C | 311
C-N: C[N]CC(=O)OC(C)C + [CH3] (methyl radical) | 334
C-H: CC(C)OC(=O)[CH]N(C)C + [H] (hydrogen atom) | 341
C-C: CC(C)O[C]=O + [CH2]N(C)C | 347
C-C: [CH3] (methyl radical) + C[CH]OC(=O)CN(C)C | 375
C-H: [CH2]N(C)CC(=O)OC(C)C + [H] (hydrogen atom) | 388
C-O: CC(C)[O] + CN(C)C[C]=O | 415
C-H: C[C](C)OC(=O)CN(C)C + [H] (hydrogen atom) | 415
C-H: [CH2]C(C)OC(=O)CN(C)C + [H] (hydrogen atom) | 430